Computed electron affinities of radicals (isolated molecules, 298.15 K, ±2 kJ/mol):

{"radical": "O=C[CH]C(=O)SCC(F)(F)F", "anion": "O=C[CH-]C(=O)SCC(F)(F)F", "electron_affinity_kj_per_mol": 335.9}
{"radical": "[CH2]C(=O)OOCC#N", "anion": "[CH2-]C(=O)OOCC#N", "electron_affinity_kj_per_mol": 240.8}
{"radical": "[O]CCCc1cscn1", "anion": "[O-]CCCc1cscn1", "electron_affinity_kj_per_mol": 211.4}
{"radical": "[C]#CCCC(=O)N(C)C", "anion": "[C-]#CCCC(=O)N(C)C", "electron_affinity_kj_per_mol": 302.0}
{"radical": "C#CC[CH]C(=O)N(C)C", "anion": "C#CC[CH-]C(=O)N(C)C", "electron_affinity_kj_per_mol": 162.9}
{"radical": "[C]#CC1CCCCC1C(=O)OC", "anion": "[C-]#CC1CCCCC1C(=O)OC", "electron_affinity_kj_per_mol": 298.3}
{"radical": "C#CC1CCCC[C]1C(=O)OC", "anion": "C#CC1CCCC[C-]1C(=O)OC", "electron_affinity_kj_per_mol": 162.5}
{"radical": "CSC1=C[N]C(C(C)=O)=N1", "anion": "CSc1c[n-]c(C(C)=O)n1", "electron_affinity_kj_per_mol": 285.1}
{"radical": "[CH2]C(=O)c1nc(SC)c[nH]1", "anion": "[CH2-]C(=O)c1nc(SC)c[nH]1", "electron_affinity_kj_per_mol": 228.8}
{"radical": "COc1ccc(C2OC2CC[O])cc1", "anion": "COc1ccc(C2OC2CC[O-])cc1", "electron_affinity_kj_per_mol": 218.9}